Molecules relaxed and distorted, computed positions (Å). Atoms in the order of the SMILES, hydrogens last

# COCCC(=N)Cl

171.3 kJ/mol higher:
{"atoms": ["C", "O", "C", "C", "C", "N", "Cl", "H", "H", "H", "H", "H", "H", "H", "H"],
 "positions": [[-2.19, -0.14, 0.865], [-1.12, -0.127, -0.053], [0.036, -0.713, 0.494], [1.148, -0.597, -0.526], [1.452, 0.818, -0.908], [1.34, 0.956, -2.066], [1.916, 1.839, 0.468], [-2.447, -1.163, 1.156], [-1.942, 0.43, 1.765], [-3.043, 0.318, 0.373], [-0.141, -1.771, 0.722], [0.314, -0.208, 1.425], [0.877, -1.119, -1.441], [2.053, -1.047, -0.114], [1.672, 2.231, -2.143]]}

Relaxed:
{"atoms": ["C", "O", "C", "C", "C", "N", "Cl", "H", "H", "H", "H", "H", "H", "H", "H"],
 "positions": [[-2.19, -0.14, 0.865], [-1.12, -0.127, -0.053], [0.036, -0.713, 0.494], [1.148, -0.597, -0.526], [1.452, 0.818, -0.908], [1.417, 1.25, -2.084], [1.916, 1.839, 0.468], [-2.447, -1.163, 1.156], [-1.942, 0.43, 1.765], [-3.043, 0.318, 0.373], [-0.141, -1.771, 0.722], [0.314, -0.208, 1.425], [0.877, -1.119, -1.441], [2.053, -1.047, -0.114], [1.672, 2.231, -2.143]]}

# O=C(O)Cc1cc(-c2ccccc2)n[nH]1

36.5 kJ/mol higher:
{"atoms": ["O", "C", "O", "C", "C", "C", "C", "C", "C", "C", "C", "C", "C", "N", "N", "H", "H", "H", "H", "H", "H", "H", "H", "H", "H"],
 "positions": [[1.383, 0.111, 4.316], [0.234, 0.472, 4.324], [-0.308, 1.14, 5.355], [-0.785, 0.2, 3.25], [-0.216, -0.001, 1.884], [-0.791, 0.201, 0.65], [0.191, -0.206, -0.283], [0.118, -0.204, -1.749], [-0.879, 0.341, -2.467], [-1.021, 0.389, -3.8], [-0.008, -0.202, -4.545], [1.068, -0.795, -3.892], [1.133, -0.798, -2.506], [1.292, -0.624, 0.341], [1.016, -0.502, 1.647], [0.386, 1.23, 6.021], [-1.322, -0.696, 3.576], [-1.514, 1.006, 3.237], [-1.781, 0.576, 0.458], [-1.748, 0.859, -1.841], [-1.86, 0.854, -4.298], [-0.056, -0.202, -5.625], [1.86, -1.258, -4.464], [1.965, -1.257, -1.992], [1.721, -0.679, 2.341]]}

Relaxed:
{"atoms": ["O", "C", "O", "C", "C", "C", "C", "C", "C", "C", "C", "C", "C", "N", "N", "H", "H", "H", "H", "H", "H", "H", "H", "H", "H"],
 "positions": [[1.383, 0.111, 4.316], [0.234, 0.472, 4.324], [-0.308, 1.14, 5.355], [-0.785, 0.2, 3.25], [-0.216, -0.001, 1.884], [-0.791, 0.201, 0.65], [0.191, -0.206, -0.283], [0.118, -0.204, -1.749], [-0.958, 0.389, -2.411], [-1.021, 0.389, -3.8], [-0.008, -0.202, -4.545], [1.068, -0.795, -3.892], [1.133, -0.798, -2.506], [1.292, -0.624, 0.341], [1.016, -0.502, 1.647], [0.386, 1.23, 6.021], [-1.322, -0.696, 3.576], [-1.514, 1.006, 3.237], [-1.781, 0.576, 0.458], [-1.748, 0.859, -1.841], [-1.86, 0.854, -4.298], [-0.056, -0.202, -5.625], [1.86, -1.258, -4.464], [1.965, -1.257, -1.992], [1.721, -0.679, 2.341]]}

# C#CCCOC(=S)CC1CCC1

Relaxed:
{"atoms": ["C", "C", "C", "C", "O", "C", "S", "C", "C", "C", "C", "C", "H", "H", "H", "H", "H", "H", "H", "H", "H", "H", "H", "H", "H", "H"],
 "positions": [[-1.701, -0.071, 2.833], [-1.111, -1.05, 2.45], [-0.379, -2.221, 1.975], [1.118, -1.974, 1.88], [1.4, -0.858, 1.029], [1.406, -1.03, -0.294], [1.217, -2.451, -1.078], [1.551, 0.298, -0.971], [0.266, 1.103, -0.819], [0.108, 2.389, -1.66], [-1.384, 2.028, -1.836], [-1.024, 0.568, -1.481], [-2.225, 0.787, 3.174], [-0.754, -2.522, 0.996], [-0.542, -3.059, 2.655], [1.527, -1.687, 2.845], [1.623, -2.858, 1.496], [1.765, 0.132, -2.025], [2.382, 0.839, -0.515], [0.082, 1.311, 0.235], [0.359, 3.338, -1.192], [0.648, 2.299, -2.603], [-1.993, 2.483, -1.057], [-1.84, 2.217, -2.804], [-1.715, 0.002, -0.859], [-0.786, -0.014, -2.373]]}

565.8 kJ/mol higher:
{"atoms": ["C", "C", "C", "C", "O", "C", "S", "C", "C", "C", "C", "C", "H", "H", "H", "H", "H", "H", "H", "H", "H", "H", "H", "H", "H", "H"],
 "positions": [[-1.524, -0.081, 2.98], [-1.088, -1.273, 2.552], [-0.441, -2.205, 1.852], [1.085, -1.936, 1.931], [1.22, -0.808, 0.925], [1.369, -1.023, -0.257], [1.172, -2.613, -1.108], [1.647, 0.43, -1.154], [0.325, 1.045, -0.85], [0.107, 2.406, -1.593], [-1.331, 1.949, -1.777], [-0.962, 0.373, -1.532], [-2.265, 0.754, 3.307], [-0.738, -2.571, 0.894], [-0.322, -3.017, 2.479], [1.426, -1.552, 2.941], [1.526, -2.875, 1.502], [1.641, 0.08, -1.979], [2.374, 0.807, -0.572], [0.126, 1.321, 0.281], [0.42, 3.252, -1.086], [0.658, 2.316, -2.573], [-2.067, 2.343, -0.994], [-1.751, 2.213, -2.751], [-1.616, 0.097, -0.74], [-0.905, 0.026, -2.487]]}

# CO/C=C/[C@H](C=O)C1CC1

Relaxed:
{"atoms": ["C", "O", "C", "C", "C", "C", "O", "C", "C", "C", "H", "H", "H", "H", "H", "H", "H", "H", "H", "H", "H", "H"],
 "positions": [[-3.344, 0.82, 0.844], [-2.306, 1.717, 1.189], [-1.092, 1.437, 0.67], [-0.754, 0.41, -0.116], [0.654, 0.229, -0.618], [0.639, 0.465, -2.116], [0.836, -0.387, -2.948], [1.236, -1.114, -0.265], [1.79, -1.314, 1.114], [2.717, -1.24, -0.071], [-4.241, 1.189, 1.33], [-3.492, 0.798, -0.237], [-3.119, -0.187, 1.199], [-0.365, 2.174, 0.983], [-1.478, -0.331, -0.423], [1.275, 1.021, -0.184], [0.387, 1.499, -2.415], [0.739, -1.957, -0.724], [1.762, -0.467, 1.785], [1.649, -2.272, 1.589], [3.196, -2.148, -0.401], [3.312, -0.346, -0.186]]}

64.5 kJ/mol higher:
{"atoms": ["C", "O", "C", "C", "C", "C", "O", "C", "C", "C", "H", "H", "H", "H", "H", "H", "H", "H", "H", "H", "H", "H"],
 "positions": [[-3.27, 0.802, 0.822], [-2.295, 1.693, 1.211], [-1.05, 1.432, 0.696], [-0.764, 0.405, -0.134], [0.666, 0.203, -0.612], [0.647, 0.482, -2.082], [0.836, -0.399, -2.954], [1.253, -1.048, -0.263], [1.79, -1.305, 1.106], [2.715, -1.238, -0.081], [-4.277, 1.207, 1.327], [-3.457, 0.777, -0.223], [-3.086, -0.18, 1.199], [-0.367, 2.195, 0.968], [-1.451, -0.327, -0.399], [1.28, 0.997, -0.201], [0.379, 1.523, -2.393], [0.713, -1.964, -0.74], [1.783, -0.455, 1.78], [1.644, -2.269, 1.564], [3.199, -2.157, -0.387], [3.329, -0.32, -0.196]]}

# CCC/N=C/COC

347.4 kJ/mol higher:
{"atoms": ["C", "C", "C", "N", "C", "C", "O", "C", "H", "H", "H", "H", "H", "H", "H", "H", "H", "H", "H", "H", "H"],
 "positions": [[1.946, 2.665, 0.681], [1.455, 1.544, 0.032], [1.2, 0.328, 0.929], [0.665, -0.628, 0.297], [-0.633, -1.154, 0.616], [-1.123, -2.358, -0.061], [-2.406, -2.117, -0.551], [-2.392, -1.266, -1.771], [3.022, 2.503, 1.035], [1.352, 3.2, 1.441], [2.122, 3.6, -0.075], [2.109, 1.172, -0.864], [0.478, 1.915, -0.508], [2.106, 0.157, 1.531], [0.33, 0.818, 1.861], [-1.197, -0.648, 1.385], [-0.433, -2.843, -0.723], [-1.174, -3.197, 0.804], [-3.322, -1.208, -2.23], [-2.011, -0.259, -1.473], [-1.696, -1.832, -2.571]]}

Relaxed:
{"atoms": ["C", "C", "C", "N", "C", "C", "O", "C", "H", "H", "H", "H", "H", "H", "H", "H", "H", "H", "H", "H", "H"],
 "positions": [[2.0, 2.74, 0.664], [1.385, 1.519, -0.005], [1.105, 0.41, 0.997], [0.614, -0.776, 0.315], [-0.549, -1.179, 0.615], [-1.151, -2.391, -0.03], [-2.433, -2.122, -0.56], [-2.364, -1.307, -1.712], [2.955, 2.49, 1.125], [1.347, 3.131, 1.444], [2.174, 3.538, -0.056], [2.049, 1.133, -0.779], [0.45, 1.792, -0.499], [2.035, 0.14, 1.5], [0.399, 0.763, 1.76], [-1.175, -0.663, 1.355], [-0.469, -2.759, -0.802], [-1.296, -3.17, 0.719], [-3.379, -1.199, -2.084], [-1.955, -0.318, -1.487], [-1.741, -1.772, -2.481]]}

# C=C(C)C1=CCC[C@H]1[Si](C)(C)C

Relaxed:
{"atoms": ["C", "C", "C", "C", "C", "C", "C", "C", "Si", "C", "C", "C", "H", "H", "H", "H", "H", "H", "H", "H", "H", "H", "H", "H", "H", "H", "H", "H", "H", "H", "H", "H"],
 "positions": [[-1.117, 0.286, 2.575], [-0.862, 1.269, 1.699], [-0.672, 2.685, 2.167], [-0.797, 1.018, 0.258], [-0.698, 1.977, -0.683], [-0.736, 1.414, -2.075], [-1.238, -0.023, -1.843], [-0.855, -0.355, -0.377], [0.778, -1.317, -0.318], [1.453, -1.545, 1.409], [2.066, -0.417, -1.336], [0.466, -3.006, -1.063], [-1.186, 0.491, 3.635], [-1.268, -0.735, 2.257], [-0.74, 2.744, 3.251], [-1.431, 3.34, 1.738], [0.3, 3.071, 1.858], [-0.596, 3.032, -0.477], [-1.392, 1.978, -2.738], [0.259, 1.429, -2.529], [-0.835, -0.727, -2.572], [-2.324, -0.04, -1.94], [-1.625, -0.977, 0.089], [1.645, -0.59, 1.898], [2.394, -2.096, 1.356], [0.772, -2.113, 2.044], [2.188, 0.613, -0.997], [1.807, -0.396, -2.395], [3.031, -0.917, -1.24], [0.095, -2.937, -2.086], [-0.269, -3.562, -0.477], [1.386, -3.594, -1.083]]}

258.9 kJ/mol higher:
{"atoms": ["C", "C", "C", "C", "C", "C", "C", "C", "Si", "C", "C", "C", "H", "H", "H", "H", "H", "H", "H", "H", "H", "H", "H", "H", "H", "H", "H", "H", "H", "H", "H", "H"],
 "positions": [[-1.078, 0.332, 2.591], [-0.825, 1.278, 1.673], [-0.673, 2.723, 2.207], [-0.816, 0.999, 0.138], [-0.628, 1.926, -0.739], [-0.753, 1.39, -2.02], [-1.16, -0.036, -1.878], [-0.827, -0.38, -0.403], [0.821, -1.296, -0.324], [1.424, -1.575, 1.415], [2.114, -0.377, -1.341], [0.442, -3.012, -1.129], [-1.22, 0.443, 3.613], [-1.227, -0.667, 2.225], [-0.744, 2.674, 3.276], [-1.436, 3.365, 1.771], [0.318, 3.115, 1.801], [-0.589, 3.077, -0.434], [-1.349, 1.929, -2.681], [0.328, 1.541, -2.556], [-0.832, -0.712, -2.487], [-2.342, -0.064, -1.954], [-1.676, -0.96, 0.104], [1.713, -0.634, 1.847], [2.361, -2.174, 1.314], [0.804, -1.994, 2.055], [2.133, 0.623, -1.114], [1.861, -0.441, -2.353], [2.927, -0.941, -1.171], [0.139, -2.875, -2.072], [-0.281, -3.61, -0.547], [1.424, -3.622, -1.112]]}